Geometry, calculated (gas phase, Å, at the energy minimum)

C=CO[C@@H](C#N)/C=C/c1ccc(F)cc1, C12H10FNO

25
C=CO[C@@H](C#N)/C=C/c1ccc(F)cc1 C12H10FNO
C 1.2438 1.9572 -1.5031
N 2.1122 2.6585 -1.2040
H 0.4590 0.4885 -2.7596
H -1.9270 -3.3876 2.5369
C -0.0811 2.5753 -4.2283
H 0.9128 2.1772 -4.1005
O -1.0402 1.7541 -2.1611
H -2.0399 2.8759 -3.4863
C 0.1464 1.0384 -1.8652
C 0.8082 -1.7541 3.6954
C 1.0116 -0.8899 2.6261
C -1.0654 2.4346 -3.3435
C -0.1766 0.0748 -0.7639
C -0.8884 -1.8157 1.4847
C -1.1079 -2.6844 2.5419
H 1.4506 -1.7469 4.5628
H -1.5605 -1.8455 0.6391
H -0.2824 3.1450 -5.1208
C 0.4533 0.0279 0.4124
H 1.8355 -0.1898 2.6594
F -0.4630 -3.4778 4.6536
H 1.2576 0.7320 0.5975
C 0.1760 -0.9072 1.5071
C -0.2509 -2.6379 3.6297
H -0.9836 -0.6025 -1.0103

Rotational constants (GHz): 1.978, 0.213, 0.195

N#CC[C@@H]1C[C@@H]1/C=C/C(F)F, C8H9F2N

20
N#CC[C@@H]1C[C@@H]1/C=C/C(F)F C8H9F2N
C -1.7134 1.5351 -1.3312
C -0.3214 -0.5540 0.8805
C 1.5842 1.1848 0.4900
H -1.4664 -2.8573 0.3854
H 2.2715 1.7761 1.0744
N -2.8684 1.5726 -1.2958
C -0.4124 -2.8889 0.1145
H 2.0512 0.4937 -0.1967
H 0.0543 0.4814 -1.6212
C 0.2996 1.8189 0.0446
H 0.1048 1.1603 2.1231
C 0.3057 -1.6183 0.3829
F -0.3243 -3.2032 -1.2092
H -1.3796 -0.6339 1.1104
H 0.1064 2.8307 0.3709
F 0.1718 -3.9161 0.7893
H 1.3622 -1.6135 0.1464
H 0.1306 2.1804 -2.0693
C 0.2926 0.7669 1.1332
C -0.2490 1.4844 -1.3219

Rotational constants (GHz): 1.571, 0.601, 0.492